# Computed heats of reaction (gas phase, 298.15 K, machine-learned potential, ±4 kJ/mol)

| reaction | heat of reaction (kJ/mol) |
| --- | --- |
| OB(O)C1C=CCCC1c1ccccc1 + ClCl (chlorine) ⇌ OB(O)C1C=CCCC1c1cccc(Cl)c1 + Cl (hydrogen chloride) | -122 |
| OB(O)C1C=CCCC1c1ccccc1 + O (water) ⇌ OB(O)C1CC(O)CCC1c1ccccc1 | -42 |
| OB(O)C1C=CCCC1c1ccccc1 + ClCl (chlorine) ⇌ OB(O)C1C=CCCC1c1ccccc1Cl + Cl (hydrogen chloride) | -122 |
| OB(O)C1C=CCCC1c1ccccc1 + O[N+](=O)[O-] (nitric acid) ⇌ O=[N+]([O-])c1cccc(C2CCC=CC2B(O)O)c1 + O (water) | -125 |